Calculated electron affinities of radicals (gas phase, 298.15 K, machine-learned potential, ±0.5 kcal/mol)

| radical | anion | electron affinity (kcal/mol) |
| --- | --- | --- |
| CC1CCC[C]1C(=O)O | CC1CCC[C-]1C(=O)O | 35.2 |
| CC1CCCC1C([O])=O | CC1CCCC1C(=O)[O-] | 78.0 |
| CCOC(=O)[CH]Br | CCOC(=O)[CH-]Br | 46.3 |
| [CH2]C(=O)ON=CC(F)F | [CH2-]C(=O)ON=CC(F)F | 54.1 |
| N#C[CH]CCCCC#N | N#C[CH-]CCCCC#N | 42.2 |